**Conformers, computed (gas phase, atoms numbered as in the SMILES, hydrogens last, ±0.004 eV)**

O=C(OC(F)(F)F)c1nccnn1:

| conformer | shape | relative energy (eV) |
| --- | --- | --- |
| 1 | O1-C2-O3-C4 0°; C2-O3-C4-F5 180°; O1-C2-C8-N9 0° | 0.000 |
| 2 | O1-C2-O3-C4 0°; C2-O3-C4-F5 -180°; O1-C2-C8-N9 179° | 0.016 |
| 3 | O1-C2-O3-C4 -161°; C2-O3-C4-F5 30°; O1-C2-C8-N9 52° | 0.229 |
| 4 | O1-C2-O3-C4 -171°; C2-O3-C4-F5 -84°; O1-C2-C8-N9 -116° | 0.242 |

15
O=C(OC(F)(F)F)c1nccnn1 conformer 1, 0.000 eV
O -1.2068 1.5255 0.8888
C -0.8312 0.6974 0.1233
O -1.4747 0.3455 -1.0327
C -2.6415 1.0051 -1.3320
F -3.0702 0.5057 -2.4736
F -2.4476 2.3038 -1.4819
F -3.5672 0.8131 -0.4091
C 0.4276 -0.1123 0.2945
N 1.1318 0.1684 1.3972
C 2.2315 -0.5481 1.5309
C 2.5805 -1.5022 0.5723
N 1.8302 -1.7258 -0.4976
N 0.7162 -1.0070 -0.6416
H 2.8457 -0.3687 2.4029
H 3.4757 -2.1005 0.6586

15
O=C(OC(F)(F)F)c1nccnn1 conformer 2, 0.016 eV
O -0.0783 -0.2661 2.2811
C -0.3322 -0.1767 1.1247
O -1.5852 -0.3204 0.5812
C -2.6198 -0.5899 1.4420
F -3.7065 -0.6844 0.7003
F -2.7915 0.3774 2.3251
F -2.4429 -1.7313 2.0833
C 0.6672 0.1091 0.0336
N 0.2358 0.1640 -1.2293
C 1.1847 0.4167 -2.1149
C 2.5040 0.6027 -1.7066
N 2.8571 0.5354 -0.4275
N 1.9111 0.2800 0.4707
H 0.8979 0.4728 -3.1561
H 3.2988 0.8107 -2.4078

15
O=C(OC(F)(F)F)c1nccnn1 conformer 3, 0.229 eV
O 2.0961 1.8270 -0.0348
C 1.4971 0.8495 0.2707
O 2.1267 -0.0862 1.0656
C 1.7181 -1.3844 1.1779
F 1.1337 -1.8234 0.0633
F 0.8850 -1.5596 2.1838
F 2.7958 -2.1120 1.3968
C 0.0608 0.6325 -0.1215
N -0.2168 0.7695 -1.4222
C -1.5010 0.6494 -1.7046
C -2.4379 0.4309 -0.6908
N -2.0819 0.3185 0.5807
N -0.7834 0.4106 0.8739
H -1.7977 0.7324 -2.7414
H -3.4946 0.3455 -0.8976

15
O=C(OC(F)(F)F)c1nccnn1 conformer 4, 0.242 eV
O -2.8570 0.1427 -0.2163
C -1.7250 -0.0387 -0.5184
O -1.4445 -0.3532 -1.8353
C -0.2184 -0.7486 -2.2834
F 0.5687 0.2804 -2.5472
F -0.4133 -1.4220 -3.3984
F 0.4077 -1.5391 -1.4144
C -0.5908 0.0969 0.4615
N 0.3000 1.0629 0.2322
C 1.2153 1.1830 1.1806
C 1.2079 0.3302 2.2828
N 0.2893 -0.6181 2.4309
N -0.6500 -0.7330 1.4959
H 1.9616 1.9570 1.0636
H 1.9484 0.3996 3.0658

CN[C@@]1(/C=C/c2cncnn2)C[C@](C)(Cl)[C@@](NN)(P(C)C)C1:

| conformer | shape | relative energy (eV) |
| --- | --- | --- |
| 1 | C1-N2-C3-C4 -80°; N2-C3-C4-C5 -10°; C4-C5-C6-C7 179°; C13-C16-N17-N18 -61°; C16-N17-N18-H37 -150° | 0.000 |
| 2 | C1-N2-C3-C4 -60°; N2-C3-C4-C5 111°; C4-C5-C6-C7 -176°; C13-C16-N17-N18 -60°; C16-N17-N18-H37 93° | 0.003 |
| 3 | C1-N2-C3-C4 75°; N2-C3-C4-C5 15°; C4-C5-C6-C7 1°; C13-C16-N17-N18 -61°; C16-N17-N18-H37 90° | 0.022 |
| 4 | C1-N2-C3-C4 58°; N2-C3-C4-C5 -94°; C4-C5-C6-C7 20°; C13-C16-N17-N18 65°; C16-N17-N18-H37 31° | 0.173 |
| 5 | C1-N2-C3-C4 -57°; N2-C3-C4-C5 -76°; C4-C5-C6-C7 17°; C13-C16-N17-N18 55°; C16-N17-N18-H37 56° | 0.228 |

CN[C@@]1(/C=C/c2cncnn2)C[C@](C)(Cl)[C@](NN)(P(C)C)C1:

| conformer | shape | relative energy (eV) |
| --- | --- | --- |
| 1 | C1-N2-C3-C4 -55°; N2-C3-C4-C5 138°; C4-C5-C6-C7 -178°; C13-C16-N17-N18 -72°; C16-N17-N18-H37 24°; hydrogen bond N17-H···N2 2.29 Å | 0.000 |
| 2 | C1-N2-C3-C4 -75°; N2-C3-C4-C5 -17°; C4-C5-C6-C7 1°; C13-C16-N17-N18 163°; C16-N17-N18-H37 85° | 0.014 |
| 3 | C1-N2-C3-C4 63°; N2-C3-C4-C5 -131°; C4-C5-C6-C7 14°; C13-C16-N17-N18 63°; C16-N17-N18-H37 149° | 0.047 |
| 4 | C1-N2-C3-C4 57°; N2-C3-C4-C5 -123°; C4-C5-C6-C7 173°; C13-C16-N17-N18 -70°; C16-N17-N18-H37 100°; hydrogen bond N17-H···N2 2.18 Å | 0.050 |
| 5 | C1-N2-C3-C4 -61°; N2-C3-C4-C5 131°; C4-C5-C6-C7 -176°; C13-C16-N17-N18 146°; C16-N17-N18-H37 -101° | 0.100 |

CN[C@@]1(/C=C\c2cncnn2)C[C@](C)(Cl)[C@@](NN)(P(C)C)C1:

| conformer | shape | relative energy (eV) |
| --- | --- | --- |
| 1 | C1-N2-C3-C4 46°; N2-C3-C4-C5 67°; C4-C5-C6-C7 164°; C13-C16-N17-N18 43°; C16-N17-N18-H37 153°; hydrogen bond N2-H···N11 2.19 Å | 0.000 |
| 2 | C1-N2-C3-C4 50°; N2-C3-C4-C5 40°; C4-C5-C6-C7 -165°; C13-C16-N17-N18 -61°; C16-N17-N18-H37 -154°; hydrogen bond N2-H···N11 2.08 Å | 0.046 |
| 3 | C1-N2-C3-C4 -57°; N2-C3-C4-C5 -69°; C4-C5-C6-C7 -158°; C13-C16-N17-N18 -91°; C16-N17-N18-H37 -41°; hydrogen bond N2-H···N11 2.17 Å | 0.108 |
| 4 | C1-N2-C3-C4 -56°; N2-C3-C4-C5 129°; C4-C5-C6-C7 100°; C13-C16-N17-N18 -168°; C16-N17-N18-H37 81° | 0.200 |
| 5 | C1-N2-C3-C4 53°; N2-C3-C4-C5 65°; C4-C5-C6-C7 166°; C13-C16-N17-N18 89°; C16-N17-N18-H37 -56°; hydrogen bond N2-H···N11 2.15 Å | 0.218 |

CN[C@@]1(/C=C\c2cncnn2)C[C@](C)(Cl)[C@](NN)(P(C)C)C1:

| conformer | shape | relative energy (eV) |
| --- | --- | --- |
| 1 | C1-N2-C3-C4 -57°; N2-C3-C4-C5 -67°; C4-C5-C6-C7 -162°; C13-C16-N17-N18 55°; C16-N17-N18-H37 -176°; hydrogen bond N2-H···N11 2.14 Å | 0.000 |
| 2 | C1-N2-C3-C4 63°; N2-C3-C4-C5 27°; C4-C5-C6-C7 43°; C13-C16-N17-N18 169°; C16-N17-N18-H37 -82° | 0.015 |
| 3 | C1-N2-C3-C4 -57°; N2-C3-C4-C5 -71°; C4-C5-C6-C7 -154°; C13-C16-N17-N18 147°; C16-N17-N18-H37 159°; hydrogen bond N2-H···N11 2.16 Å | 0.045 |
| 4 | C1-N2-C3-C4 -55°; N2-C3-C4-C5 -42°; C4-C5-C6-C7 168°; C13-C16-N17-N18 148°; C16-N17-N18-H37 -95°; hydrogen bond N2-H···N11 2.04 Å | 0.067 |
| 5 | C1-N2-C3-C4 64°; N2-C3-C4-C5 26°; C4-C5-C6-C7 44°; C13-C16-N17-N18 -79°; C16-N17-N18-H37 151° | 0.111 |

CS(=O)(=O)[C@@H]1CCN(C(F)(F)F)C1:

| conformer | shape | relative energy (eV) |
| --- | --- | --- |
| 1 | C1-S2-C5-C6 64°; C7-N8-C9-F10 62° | 0.000 |
| 2 | C1-S2-C5-C6 177°; C7-N8-C9-F10 -61° | 0.011 |
| 3 | C1-S2-C5-C6 -71°; C7-N8-C9-F10 -61° | 0.020 |
| 4 | C1-S2-C5-C6 -63°; C7-N8-C9-F10 64° | 0.056 |
| 5 | C1-S2-C5-C6 56°; C7-N8-C9-F10 -63° | 0.056 |